Bonds broken and formed (computed, gas phase, 298.15 K, bond dissociation enthalpies in kJ/mol, ±2 kJ/mol)

C#Cc1coc(C(C)=O)n1 + OO -> CC(=O)c1nc(O)co1 + C#CO; broken C-C in C#Cc1coc(C(C)=O)n1 605.6, O-O in OO 209.5; formed C-O in CC(=O)c1nc(O)co1 493.1, C-O in C#CO 512.3; ΔH 815.1 - 1005.4 = -190.3 kJ/mol

CSc1cccc(CCCl)c1 + F -> CSc1cccc(CCF)c1 + Cl; broken C-Cl in CSc1cccc(CCCl)c1 357.1, F-H in F 570.3; formed C-F in CSc1cccc(CCF)c1 474.2, Cl-H in Cl 431.1; ΔH 927.4 - 905.3 = 22.1 kJ/mol